**Geometry (computed, gas phase, Å, at the energy minimum)**

15
C3H10N2
N -0.6732 -0.0885 1.7385
H -0.4080 -2.0502 1.1260
C -0.5577 -1.0733 0.6646
H 0.0618 2.3933 -1.1775
H -0.4774 0.1664 -1.8155
H -1.4445 -0.3259 2.3471
H -1.4600 -1.1479 0.0423
H 0.8615 -1.6642 -0.8260
H 0.9887 1.8727 0.0486
C 0.6289 -0.7728 -0.2396
C 0.4091 0.3747 -1.2133
H 1.5002 -0.5643 0.3868
H 1.2607 0.4213 -1.9014
H -0.8676 0.8175 1.3309
N 0.1775 1.6413 -0.5115

Structure: NCCCN

14
C3H9NO
C 0.1882 -0.1436 -1.5043
O 0.1400 -1.5356 -1.2612
H -0.2660 0.0173 -2.4812
C 0.1400 0.6388 0.9102
H -0.7706 -1.0243 1.6833
C -0.5446 0.6696 -0.4480
H 1.1749 0.9648 0.7935
H -0.3483 1.3463 1.5878
N 0.1689 -0.7301 1.4461
H 1.2278 0.2032 -1.5641
H -0.6087 1.7081 -0.7809
H 0.3588 -1.6460 -0.3252
H 0.7075 -0.7644 2.3009
H -1.5679 0.2958 -0.3569

Structure: NCCCO